**Conformers (calculated, gas phase, atoms numbered as in the SMILES, hydrogens last, from a machine-learned potential, ±0.004 eV)**

NS(=O)(=O)c1cnsc1C(=O)N[C@@H]1C[C@H]2CCC[C@]2(C(F)F)CN1:

conformer  shape                                                                                                                                                                                                                                                      energy above the lowest (eV)
1          H25-N1-S2-O3 -178°; N1-S2-C5-C6 -128°; S8-C9-C10-O11 37°; C9-C10-N12-C13 -160°; C10-N12-C13-C14 -131°; N12 on C13 axial; C16 on C15 equatorial; C18 on C19 equatorial; C20 on C19 axial; hydrogen bond N1-H···N24 2.05 Å; hydrogen bond N12-H···O3 2.02 Å  0.000
2          H25-N1-S2-O3 45°; N1-S2-C5-C6 118°; S8-C9-C10-O11 25°; C9-C10-N12-C13 -177°; C10-N12-C13-C14 179°; N12 on C13 axial; C16 on C15 equatorial; C18 on C19 equatorial; C20 on C19 axial                                                                        0.024
3          H25-N1-S2-O3 -171°; N1-S2-C5-C6 107°; S8-C9-C10-O11 -121°; C9-C10-N12-C13 174°; C10-N12-C13-C14 -59°; N12 on C13 axial; C16 on C15 equatorial; C18 on C19 equatorial; C20 on C19 axial; hydrogen bond N1-H···O11 2.14 Å                                    0.187
4          H25-N1-S2-O3 -176°; N1-S2-C5-C6 -126°; S8-C9-C10-O11 41°; C9-C10-N12-C13 -158°; C10-N12-C13-C14 177°; hydrogen bond N1-H···N24 2.05 Å; hydrogen bond N12-H···O3 1.97 Å; hydrogen bond N24-H···O11 2.27 Å                                                   0.193
5          H25-N1-S2-O3 -133°; N1-S2-C5-C6 115°; S8-C9-C10-O11 55°; C9-C10-N12-C13 -158°; C10-N12-C13-C14 -148°; hydrogen bond N1-H···N24 2.20 Å; hydrogen bond N24-H···O4 2.26 Å                                                                                     0.338

NS(=O)(=O)c1coc(Br)c1:

conformer  shape                                 energy above the lowest (eV)
1          H11-N1-S2-O3 -116°; N1-S2-C5-C6 115°  0.000
2          H11-N1-S2-O3 -179°; N1-S2-C5-C6 105°  0.016
3          H11-N1-S2-O3 4°; N1-S2-C5-C6 -1°      0.039

NS(=O)(=O)c1csnc1C#Cc1n[nH]c(CCO)n1:

conformer  shape                                                                                                                                                                      energy above the lowest (eV)
1          H20-N1-S2-O3 -167°; N1-S2-C5-C6 128°; N14-C15-C16-C17 43°; C15-C16-C17-O18 -64°; C16-C17-O18-H28 -178°; hydrogen bond N1-H···N19 2.18 Å; hydrogen bond N14-H···O18 2.18 Å  0.000
2          H20-N1-S2-O3 -2°; N1-S2-C5-C6 126°; N14-C15-C16-C17 45°; C15-C16-C17-O18 -64°; C16-C17-O18-H28 -179°; hydrogen bond N1-H···N19 2.14 Å; hydrogen bond N14-H···O18 2.20 Å    0.010
3          H20-N1-S2-O3 34°; N1-S2-C5-C6 -128°; N14-C15-C16-C17 46°; C15-C16-C17-O18 -64°; C16-C17-O18-H28 -179°; hydrogen bond N1-H···N19 2.20 Å; hydrogen bond N14-H···O18 2.20 Å   0.011
4          H20-N1-S2-O3 -179°; N1-S2-C5-C6 -128°; N14-C15-C16-C17 43°; C15-C16-C17-O18 -63°; C16-C17-O18-H28 -178°; hydrogen bond N14-H···O18 2.17 Å                                  0.041

NS(=O)(=O)c1n[nH]c(Cl)n1:

conformer  shape                                energy above the lowest (eV)
1          H11-N1-S2-O3 -49°; N1-S2-C5-N6 141°  0.000
2          H11-N1-S2-O3 47°; N1-S2-C5-N6 1°     0.010
3          H11-N1-S2-O3 -3°; N1-S2-C5-N6 119°   0.036
4          H11-N1-S2-O3 0°; N1-S2-C5-N6 0°      0.065

NS(=O)(=O)c1n[nH]c(S(=O)(=O)Nc2nsc(C(F)F)n2)n1:

conformer  shape                                                                                            energy above the lowest (eV)
1          H22-N1-S2-O3 50°; N1-S2-C5-N6 -145°; N7-C8-S9-O10 123°; C8-S9-N12-C13 46°; S9-N12-C13-N14 -174°  0.000
2          H22-N1-S2-O3 -179°; N1-S2-C5-N6 7°; N7-C8-S9-O10 -123°; C8-S9-N12-C13 -49°; S9-N12-C13-N14 -12°  0.010
3          H22-N1-S2-O3 -47°; N1-S2-C5-N6 -2°; N7-C8-S9-O10 124°; C8-S9-N12-C13 50°; S9-N12-C13-N14 10°     0.010
4          H22-N1-S2-O3 46°; N1-S2-C5-N6 -5°; N7-C8-S9-O10 -123°; C8-S9-N12-C13 -50°; S9-N12-C13-N14 172°   0.028

NS(=O)(=O)c1n[nH]c2c1C[C@@H]2OC(F)(F)F:

conformer  shape                                                                            energy above the lowest (eV)
1          H17-N1-S2-O3 -49°; N1-S2-C5-N6 2°; C10-C11-O12-C13 -180°; C11-O12-C13-F14 56°    0.000
2          H17-N1-S2-O3 48°; N1-S2-C5-N6 -15°; C10-C11-O12-C13 91°; C11-O12-C13-F14 -176°   0.034
3          H17-N1-S2-O3 -50°; N1-S2-C5-N6 -20°; C10-C11-O12-C13 -78°; C11-O12-C13-F14 175°  0.067
4          H17-N1-S2-O3 177°; N1-S2-C5-N6 -31°; C10-C11-O12-C13 -79°; C11-O12-C13-F14 54°   0.068